# Calculated enthalpies of isomers (gas phase, 298.15 K)

## C10H20N2 (±0.2 kcal/mol)

isomer,ΔH relative to the lowest isomer listed (kcal/mol)
CC[C@H]1C[C@H]2CCNCC[C@H]2N1,0.0
CC[C@H]1C[C@@H]2CCNCC[C@H]2N1,0.1
CC[C@H]1C[C@H]2CCNCC[C@@H]2N1,0.4
CC[C@H]1C[C@@H]2CCNCC[C@@H]2N1,1.2

## C9H16OSi (±0.5 kcal/mol)

isomer,ΔH relative to the lowest isomer listed (kcal/mol)
CC(=O)CC=C=C[Si](C)(C)C,0.0
C#CC/C=C(\O)C[Si](C)(C)C,14.7
C[Si](C)(C)C=C=CC[C@H]1CO1,28.9
C[Si](C)(C)CC=C=C[C@H]1CO1,31.7

## C12H10O3S (±0.7 kcal/mol)

isomer,ΔH relative to the lowest isomer listed (kcal/mol)
O=C(O)Cc1ccc(Oc2ccccc2)s1,0.0
CS(=O)(=O)c1cccc2ccc(C=O)cc12,1.5
CS(=O)(=O)c1ccc2cccc(C=O)c2c1,2.2
COC(=O)c1ccc(Oc2ccccc2)s1,7.8

## C5H7NO2S2 (±0.2 kcal/mol)

isomer,ΔH relative to the lowest isomer listed (kcal/mol)
C=C[C@H](S/C=C\S)[N+](=O)[O-],0.0
C=C[C@H](S/C=C/S)[N+](=O)[O-],1.1